Heats of reaction (computed, isolated molecules, 298.15 K, ±3 kJ/mol)

reaction: type | heat of reaction (kJ/mol) | Gibbs energy of reaction (kJ/mol)
- CC(=O)Nc1ccc(F)o1 + ClCl -> CC(=O)Nc1oc(F)cc1Cl + Cl: chlorination of the aromatic ring | -92.3 | -88.2
- CC(=O)Nc1ccc(F)o1 + ClCl -> O=C(CCl)Nc1ccc(F)o1 + Cl: chlorination of a saturated carbon | -110.9 | -106.3
- CC(=O)Nc1ccc(F)o1 + O -> CC(=O)O + Nc1ccc(F)o1: hydrolysis of the C(=O)-N bond | 8.5 | 2.6
- CC(=O)Nc1ccc(F)o1 + O[N+](=O)[O-] -> CC(=O)Nc1oc(F)cc1[N+](=O)[O-] + O: nitration of the aromatic ring with nitric acid | -113.7 | -106.4
- CC(=O)c1cccc(C(C)(C)C)n1 + CN -> CN=C(C)c1cccc(C(C)(C)C)n1 + O: imine formation with methylamine | -4.1 | 0.3
- CC(=O)c1cccc(C(C)(C)C)n1 + ClCl -> CC(=O)c1cccc(C(C)(C)CCl)n1 + Cl: chlorination of a saturated carbon | -118.7 | -115.9
- CC(=O)c1cccc(C(C)(C)C)n1 + [H][H] -> CC(O)c1cccc(C(C)(C)C)n1: hydrogenation of the C=O bond | -59.9 | -21.4
- CP(C)C1OC1c1ccc(N)cc1 + O -> CP(C)C(O)C(O)c1ccc(N)cc1: opening of the epoxide with water | -85.5 | -37.6
- CP(C)C1OC1c1ccc(N)cc1 + ClCl -> CP(C)C1OC1(Cl)c1ccc(N)cc1 + Cl: chlorination of a saturated carbon | -126.2 | -122.4
- CP(C)C1OC1c1ccc(N)cc1 + ClCl -> CP(C)C1OC1c1ccc(N)cc1Cl + Cl: chlorination of the aromatic ring | -122.1 | -120.0
- CP(C)C1OC1c1ccc(N)cc1 + O[N+](=O)[O-] -> CP(C)C1OC1c1ccc(N)cc1[N+](=O)[O-] + O: nitration of the aromatic ring with nitric acid | -121.4 | -114.3